Electron affinities of radicals (calculated, gas phase, 298.15 K, ±0.5 kcal/mol)

| radical | anion | electron affinity (kcal/mol) |
| --- | --- | --- |
| [NH]CNCN | [NH-]CNCN | 28.8 |
| NC[N]CN | NC[N-]CN | 25.3 |
| [O]c1cnc(O)nc1 | [O-]c1cnc(O)nc1 | 60.8 |
| [O]c1ncc(O)cn1 | [O-]c1ncc(O)cn1 | 65.7 |
| [C]#Cc1nc(F)n[nH]1 | [C-]#Cc1nc(F)n[nH]1 | 92.1 |
| C#CC1=NC(F)=N[N]1 | C#Cc1nc(F)n[n-]1 | 85.9 |
| CC#CC=C[CH]C#N | CC#CC=C[CH-]C#N | 43.7 |